**Bond dissociation enthalpies, computed (gas phase, 298.15 K, ±2 kJ/mol)**

CC(=O)Oc1cnc(N)cn1

| bond | radicals formed | bond dissociation enthalpy (kJ/mol) |
| --- | --- | --- |
| C-C | methyl radical, [CH3] + Nc1cnc(O[C]=O)cn1 | 390 |
| C-O | acetyl radical, C[C]=O + Nc1cnc([O])cn1 | 301 |
| C-O | CC([O])=O + Nc1cn[c]cn1 | 412 |
| C-N | CC(=O)Oc1cn[c]cn1 + amino radical, [NH2] | 442 |
| C-H | [CH2]C(=O)Oc1cnc(N)cn1 + hydrogen atom, [H] | 412 |
| C-H | CC(=O)Oc1[c]nc(N)cn1 + hydrogen atom, [H] | 453 |
| N-H | CC(=O)Oc1cnc([NH])cn1 + hydrogen atom, [H] | 393 |
| C-H | CC(=O)Oc1cnc(N)[c]n1 + hydrogen atom, [H] | 446 |

CC(=O)Oc1cnccn1

| bond | radicals formed | bond dissociation enthalpy (kJ/mol) |
| --- | --- | --- |
| C-C | methyl radical, [CH3] + O=[C]Oc1cnccn1 | 390 |
| C-O | acetyl radical, C[C]=O + [O]c1cnccn1 | 334 |
| C-O | CC([O])=O + [c]1cnccn1 | 408 |
| C-H | [CH2]C(=O)Oc1cnccn1 + hydrogen atom, [H] | 413 |
| C-H | CC(=O)Oc1[c]nccn1 + hydrogen atom, [H] | 452 |
| C-H | CC(=O)Oc1cn[c]cn1 + hydrogen atom, [H] | 456 |
| C-H | CC(=O)Oc1cnc[c]n1 + hydrogen atom, [H] | 454 |

CC(=O)c1cnc(-c2ccccc2)cn1

| bond | radicals formed | bond dissociation enthalpy (kJ/mol) |
| --- | --- | --- |
| C-C | methyl radical, [CH3] + O=[C]c1cnc(-c2ccccc2)cn1 | 370 |
| C-C | acetyl radical, C[C]=O + [c]1cnc(-c2ccccc2)cn1 | 394 |
| C-C | CC(=O)c1cn[c]cn1 + phenyl radical, [c]1ccccc1 | 482 |
| C-H | [CH2]C(=O)c1cnc(-c2ccccc2)cn1 + hydrogen atom, [H] | 400 |
| C-H | CC(=O)c1[c]nc(-c2ccccc2)cn1 + hydrogen atom, [H] | 455 |
| C-H | CC(=O)c1cnc(-c2[c]cccc2)cn1 + hydrogen atom, [H] | 466 |
| C-H | CC(=O)c1cnc(-c2c[c]ccc2)cn1 + hydrogen atom, [H] | 472 |
| C-H | CC(=O)c1cnc(-c2cc[c]cc2)cn1 + hydrogen atom, [H] | 473 |
| C-H | CC(=O)c1cnc(-c2ccccc2)[c]n1 + hydrogen atom, [H] | 442 |